## Calculated conformers (isolated molecules, atoms numbered as in the SMILES, hydrogens last, from a machine-learned potential, ±0.4 kJ/mol)

### CO[C@H](O)C[C@@H]1CC[C@H]2CCC[C@H]2OS1

conformer: shape, relative energy (kJ/mol)
1: C1-O2-C3-O4 -62°; O2-C3-O4-H20 -73°; O2-C3-C5-C6 55°; C3-C5-C6-C7 -158°, 0.0
2: C1-O2-C3-O4 -64°; O2-C3-O4-H20 -69°; O2-C3-C5-C6 55°; C3-C5-C6-C7 -160°, 4.0
3: C1-O2-C3-O4 -63°; O2-C3-O4-H20 -95°; O2-C3-C5-C6 170°; C3-C5-C6-C7 38°, 10.9
4: C1-O2-C3-O4 65°; O2-C3-O4-H20 63°; O2-C3-C5-C6 -169°; C3-C5-C6-C7 -162°, 11.3
5: C1-O2-C3-O4 66°; O2-C3-O4-H20 59°; O2-C3-C5-C6 -169°; C3-C5-C6-C7 -94°, 13.9

### CO[C@H](O)C[C@H]1CCCN1

1: C1-O2-C3-O4 -63°; O2-C3-O4-H15 -78°; O2-C3-C5-C6 58°; C3-C5-C6-C7 -82°; hydrogen bond O4-H···N10 1.86 Å, 0.0
2: C1-O2-C3-O4 -62°; O2-C3-O4-H15 -90°; O2-C3-C5-C6 73°; C3-C5-C6-C7 -59°; hydrogen bond O4-H···N10 1.87 Å, 4.1
3: C1-O2-C3-O4 -62°; O2-C3-O4-H15 -147°; O2-C3-C5-C6 176°; C3-C5-C6-C7 171°; hydrogen bond O4-H···N10 1.91 Å, 5.9
4: C1-O2-C3-O4 -64°; O2-C3-O4-H15 -73°; O2-C3-C5-C6 -177°; C3-C5-C6-C7 174°, 7.8
5: C1-O2-C3-O4 -64°; O2-C3-O4-H15 -69°; O2-C3-C5-C6 -54°; C3-C5-C6-C7 -172°, 11.5

### CO[C@H](O)C[C@@H]1CCCN1

1: C1-O2-C3-O4 -63°; O2-C3-O4-H15 -83°; O2-C3-C5-C6 57°; C3-C5-C6-C7 179°; hydrogen bond O4-H···N10 1.89 Å, 0.0
2: C1-O2-C3-O4 -62°; O2-C3-O4-H15 -125°; O2-C3-C5-C6 170°; C3-C5-C6-C7 52°; hydrogen bond O4-H···N10 1.86 Å, 11.7
3: C1-O2-C3-O4 -164°; O2-C3-O4-H15 -83°; O2-C3-C5-C6 52°; C3-C5-C6-C7 177°; hydrogen bond O4-H···N10 1.89 Å, 15.8
4: C1-O2-C3-O4 -65°; O2-C3-O4-H15 -68°; O2-C3-C5-C6 -57°; C3-C5-C6-C7 -162°, 16.5
5: C1-O2-C3-O4 -67°; O2-C3-O4-H15 -67°; O2-C3-C5-C6 -70°; C3-C5-C6-C7 -174°; hydrogen bond N10-H···O2 2.15 Å, 20.0

### CO[C@H](O)C[C@H]1CN[C@H](O)C1

1: C1-O2-C3-O4 -62°; O2-C3-O4-H16 -61°; O2-C3-C5-C6 81°; C3-C5-C6-C7 -42°; N8-C9-O10-H24 -75°; hydrogen bond O4-H···N8 1.88 Å, 0.0
2: C1-O2-C3-O4 -67°; O2-C3-O4-H16 -65°; O2-C3-C5-C6 -61°; C3-C5-C6-C7 180°; N8-C9-O10-H24 22°, 1.9
3: C1-O2-C3-O4 -62°; O2-C3-O4-H16 170°; O2-C3-C5-C6 -176°; C3-C5-C6-C7 -63°; N8-C9-O10-H24 178°; hydrogen bond O4-H···N8 1.92 Å, 5.2
4: C1-O2-C3-O4 -66°; O2-C3-O4-H16 -67°; O2-C3-C5-C6 -61°; C3-C5-C6-C7 -178°; N8-C9-O10-H24 179°, 7.6

### CO[C@H](O)C[C@H]1CN[C@@H](O)C1

1: C1-O2-C3-O4 -62°; O2-C3-O4-H16 -61°; O2-C3-C5-C6 74°; C3-C5-C6-C7 -56°; N8-C9-O10-H24 -40°; hydrogen bond O4-H···O10 1.84 Å, 0.0
2: C1-O2-C3-O4 -64°; O2-C3-O4-H16 -67°; O2-C3-C5-C6 -73°; C3-C5-C6-C7 -48°; N8-C9-O10-H24 64°; hydrogen bond O10-H···O2 2.02 Å, 0.4
3: C1-O2-C3-O4 -65°; O2-C3-O4-H16 -66°; O2-C3-C5-C6 -62°; C3-C5-C6-C7 74°; N8-C9-O10-H24 36°, 4.5
4: C1-O2-C3-O4 -63°; O2-C3-O4-H16 87°; O2-C3-C5-C6 -52°; C3-C5-C6-C7 -44°; N8-C9-O10-H24 88°; hydrogen bond O10-H···O2 1.94 Å, 5.8
5: C1-O2-C3-O4 -66°; O2-C3-O4-H16 -57°; O2-C3-C5-C6 62°; C3-C5-C6-C7 -59°; N8-C9-O10-H24 -62°; hydrogen bond O4-H···O10 1.86 Å; hydrogen bond N8-H···O2 2.12 Å, 8.3

### CO[C@H](O)C[C@@H]1CN[C@H](O)C1

1: C1-O2-C3-O4 -66°; O2-C3-O4-H16 -67°; O2-C3-C5-C6 -59°; C3-C5-C6-C7 -59°; N8-C9-O10-H24 46°, 0.0
2: C1-O2-C3-O4 -67°; O2-C3-O4-H16 -63°; O2-C3-C5-C6 -178°; C3-C5-C6-C7 -180°; N8-C9-O10-H24 45°, 0.6
3: C1-O2-C3-O4 -66°; O2-C3-O4-H16 -65°; O2-C3-C5-C6 -65°; C3-C5-C6-C7 -169°; N8-C9-O10-H24 46°, 3.1
4: C1-O2-C3-O4 -65°; O2-C3-O4-H16 -66°; O2-C3-C5-C6 63°; C3-C5-C6-C7 -70°; N8-C9-O10-H24 180°, 7.0
5: C1-O2-C3-O4 -68°; O2-C3-O4-H16 80°; O2-C3-C5-C6 -179°; C3-C5-C6-C7 178°; N8-C9-O10-H24 45°, 7.2